Calculated reaction thermochemistry (gas phase, 298.15 K, ±1.7 to 5 kJ/mol)

{"reaction": "O=C(Nc1ccc2ccccc2c1)C1CCCCNC1 + O → Nc1ccc2ccccc2c1 + O=C(O)C1CCCCNC1", "type": "hydrolysis of the C(=O)-N bond", "heat_of_reaction_kj_per_mol": 10.3}
{"reaction": "O=C(Nc1ccc2ccccc2c1)C1CCCCNC1 + O[N+](=O)[O-] → O=C(Nc1ccc2ccccc2c1[N+](=O)[O-])C1CCCCNC1 + O", "type": "nitration of the aromatic ring with nitric acid", "heat_of_reaction_kj_per_mol": -110.4}
{"reaction": "O=C(Nc1ccc2ccccc2c1)C1CCCCNC1 + C → CC1CCCCNC1 + O=CNc1ccc2ccccc2c1", "type": "exchange of groups with methane", "heat_of_reaction_kj_per_mol": 36.8}
{"reaction": "O=C(Nc1ccc2ccccc2c1)C1CCCCNC1 + ClCl → O=C(Nc1ccc2ccccc2c1)C1CCC(Cl)CNC1 + Cl", "type": "chlorination of a saturated carbon", "heat_of_reaction_kj_per_mol": -143.1}
{"reaction": "NCOCBr + ClCl → NC(Cl)OCBr + Cl", "type": "chlorination of a saturated carbon", "heat_of_reaction_kj_per_mol": -136.8}
{"reaction": "NCOCBr + N → NCOCN + Br", "type": "exchange of bromine for amino", "heat_of_reaction_kj_per_mol": 8.9}
{"reaction": "NCOCBr + Cl → NCOCCl + Br", "type": "exchange of bromine for chlorine", "heat_of_reaction_kj_per_mol": 7.7}
{"reaction": "NCOCBr + ClCl → NCOC(Cl)Br + Cl", "type": "chlorination of a saturated carbon", "heat_of_reaction_kj_per_mol": -116.7}
{"reaction": "SC1CCCCO1 + ClCl → SC1CCCC(Cl)O1 + Cl", "type": "chlorination of a saturated carbon", "heat_of_reaction_kj_per_mol": -138.5}
{"reaction": "SC1CCCCO1 + ClCl → SC1(Cl)CCCCO1 + Cl", "type": "chlorination of a saturated carbon", "heat_of_reaction_kj_per_mol": -130.7}
{"reaction": "NCN + ClCl → NC(N)Cl + Cl", "type": "chlorination of a saturated carbon", "heat_of_reaction_kj_per_mol": -152.6}
{"reaction": "CN(C)c1cccc(C(=O)OCS)c1 + O → CN(C)c1cccc(C(=O)O)c1 + OCS", "type": "hydrolysis of the C(=O)-O bond", "heat_of_reaction_kj_per_mol": 13.9}
{"reaction": "CN(C)c1cccc(C(=O)OCS)c1 + O[N+](=O)[O-] → CN(C)c1ccc([N+](=O)[O-])c(C(=O)OCS)c1 + O", "type": "nitration of the aromatic ring with nitric acid", "heat_of_reaction_kj_per_mol": -108.1}
{"reaction": "CN(C)c1cccc(C(=O)OCS)c1 + O[N+](=O)[O-] → CN(C)c1cc(C(=O)OCS)cc([N+](=O)[O-])c1 + O", "type": "nitration of the aromatic ring with nitric acid", "heat_of_reaction_kj_per_mol": -128.2}
{"reaction": "CN(C)c1cccc(C(=O)OCS)c1 + ClCl → CN(C)c1ccc(Cl)c(C(=O)OCS)c1 + Cl", "type": "chlorination of the aromatic ring", "heat_of_reaction_kj_per_mol": -99.8}
{"reaction": "CC(=O)CNC(=O)OCS(C)(=O)=O + [H][H] → CC(O)CNC(=O)OCS(C)(=O)=O", "type": "hydrogenation of the C=O bond", "heat_of_reaction_kj_per_mol": -54.4}
{"reaction": "CC(=O)CNC(=O)OCS(C)(=O)=O + C → CC(C)=O + CNC(=O)OCS(C)(=O)=O", "type": "exchange of groups with methane", "heat_of_reaction_kj_per_mol": 20.5}
{"reaction": "CC(=O)CNC(=O)OCS(C)(=O)=O + O → CC(=O)CNC(=O)O + CS(=O)(=O)CO", "type": "hydrolysis of the C(=O)-O bond", "heat_of_reaction_kj_per_mol": 0.6}
{"reaction": "CC(=O)CNC(=O)OCS(C)(=O)=O + NO → CC(CNC(=O)OCS(C)(=O)=O)=NO + O", "type": "oxime formation", "heat_of_reaction_kj_per_mol": -40.5}
{"reaction": "CC(CC=O)c1ccc(Cl)cc1 + O → CC(CC(O)O)c1ccc(Cl)cc1", "type": "hydration of the carbonyl group", "heat_of_reaction_kj_per_mol": -33.2}
{"reaction": "CC(CC=O)c1ccc(Cl)cc1 + [H][H] → CC(CCO)c1ccc(Cl)cc1", "type": "hydrogenation of the C=O bond", "heat_of_reaction_kj_per_mol": -70.3}
{"reaction": "CC(CC=O)c1ccc(Cl)cc1 + CN → CN=CCC(C)c1ccc(Cl)cc1 + O", "type": "imine formation with methylamine", "heat_of_reaction_kj_per_mol": -20.6}
{"reaction": "CC(CC=O)c1ccc(Cl)cc1 + CO → COC(O)CC(C)c1ccc(Cl)cc1", "type": "addition of methanol to the carbonyl group", "heat_of_reaction_kj_per_mol": -48.3}
{"reaction": "COC(=O)c1ccc2ccc(C(C)(C)C)cc2n1 + O[N+](=O)[O-] → COC(=O)c1cc([N+](=O)[O-])c2ccc(C(C)(C)C)cc2n1 + O", "type": "nitration of the aromatic ring with nitric acid", "heat_of_reaction_kj_per_mol": -104.5}
{"reaction": "COC(=O)c1ccc2ccc(C(C)(C)C)cc2n1 + ClCl → COC(=O)c1ccc2ccc(C(C)(C)C)c(Cl)c2n1 + Cl", "type": "chlorination of the aromatic ring", "heat_of_reaction_kj_per_mol": -94.3}
{"reaction": "COC(=O)c1ccc2ccc(C(C)(C)C)cc2n1 + C → CC(C)C + COC(=O)c1ccc2ccc(C)cc2n1", "type": "exchange of groups with methane", "heat_of_reaction_kj_per_mol": 13.8}
{"reaction": "COC(=O)c1ccc2ccc(C(C)(C)C)cc2n1 + O[N+](=O)[O-] → COC(=O)c1nc2cc(C(C)(C)C)ccc2cc1[N+](=O)[O-] + O", "type": "nitration of the aromatic ring with nitric acid", "heat_of_reaction_kj_per_mol": -97.3}